## Computed dissociation curves (isolated molecules, molecules kept rigid in the shapes that they have in contact, zero with the same shapes far apart, ±0.1 kcal/mol)

### CCP and c1cnc[nH]1, P···N

distance (Å)  interaction energy (kcal/mol)
3.07          -2.9
3.27          -4.7
3.47          -5.1
3.67          -4.8
3.87          -4.3
4.17          -3.4
4.47          -2.7
4.97          -1.7
5.47          -1.1
6.47          -0.5
7.47          -0.3
9.47          -0.1

### C[SiH2]N and NC=O (formamide), Si···O

distance (Å)  interaction energy (kcal/mol)
2.85          -6.3
3.05          -8.9
3.25          -9.5
3.45          -9.1
3.65          -8.2
3.95          -6.5
4.25          -5.0
4.75          -3.1
5.25          -1.9
6.25          -0.8
7.25          -0.4
9.25          -0.2

### [NH4+] (ammonium) and CC(=O)O (acetic acid), H···O

distance (Å)  interaction energy (kcal/mol)
1.18          -11.9
1.38          -23.7
1.58          -26.2
1.78          -24.9
1.98          -22.3
2.28          -18.2
2.58          -14.7
3.08          -10.5
3.58          -7.9
4.58          -4.9
5.58          -3.3
7.58          -1.8

### CSNC(N)=S and CSC (dimethyl sulfide), H···S

distance (Å)  interaction energy (kcal/mol)
1.94          -4.2
2.14          -7.9
2.34          -8.7
2.54          -8.2
2.74          -7.2
3.04          -5.6
3.34          -4.2
3.84          -2.6
4.34          -1.6
5.34          -0.7
6.34          -0.4
8.34          -0.1

### S (hydrogen sulfide) and CBr (bromomethane), S···Br

distance (Å)  interaction energy (kcal/mol)
3.64          -1.2
3.84          -2.3
4.04          -2.5
4.24          -2.4
4.44          -2.1
4.74          -1.6
5.04          -1.2
5.54          -0.7
6.04          -0.4
7.04          -0.2
8.04          -0.1
10.04         0.0

### Cc1cccs1 and Cl (hydrogen chloride), S···Cl

distance (Å)  interaction energy (kcal/mol)
3.59          -2.4
3.79          -4.0
3.99          -4.4
4.19          -4.2
4.39          -3.7
4.69          -2.9
4.99          -2.1
5.49          -1.3
5.99          -0.8
6.99          -0.3
7.99          -0.1
9.99          0.0